## Electron affinities of radicals (computed, gas phase, 298.15 K, machine-learned potential, ±0.5 kcal/mol)

radical                        anion                         electron affinity (kcal/mol)
COC(=O)c1c[nH]c(C[O])n1        COC(=O)c1c[nH]c(C[O-])n1      64.9
COC(=O)C1=C[N]C(CN)=N1         COC(=O)c1c[n-]c(CN)n1         73.9
COC(=O)C1=C[N]C(Cc2ccccc2)=N1  COC(=O)c1c[n-]c(Cc2ccccc2)n1  74.2
COC(=O)C1=C[N]C(F)=N1          COC(=O)c1c[n-]c(F)n1          77.6
COC(=O)C1=C[N]C(CO)=N1         COC(=O)c1c[n-]c(CO)n1         78.5